Electron affinities of radicals, computed (isolated molecules, 298.15 K, from a machine-learned potential, ±0.5 kcal/mol):

radical: anion, electron affinity (kcal/mol)
C=C[CH]C(=O)NCC(F)(F)F: C=C[CH-]C(=O)NCC(F)(F)F, 47.3
C=CCC(=O)[N]CC(F)(F)F: C=CCC(=O)[N-]CC(F)(F)F, 77.8
C=C[CH]C(=O)NCCC: C=C[CH-]C(=O)NCCC, 37.2
C=CCC(=O)[N]CCC: C=CCC(=O)[N-]CCC, 64.4